## Conformers, calculated (isolated molecules, atoms numbered as in the SMILES, hydrogens last, from a machine-learned potential, ±0.004 eV)

### OCC[C@@H]1C[C@@H](C[C@H]2C[C@H](C(F)(F)F)C2)[C@@]2(O)CCN[C@@H]2C1

conformer: shape | relative energy (eV)
- 1: H23-O1-C2-C3 58°; O1-C2-C3-C4 -178°; C2-C3-C4-C5 -64°; C5-C6-C7-C8 -58°; C6-C7-C8-C9 86°; C3 on C4 equatorial; C7 on C6 axial; O17 on C16 axial; C18 on C16 equatorial; N20 on C21 equatorial; hydrogen bond O17-H···N20 2.16 Å | 0.000
- 2: H23-O1-C2-C3 175°; O1-C2-C3-C4 60°; C2-C3-C4-C5 -89°; C5-C6-C7-C8 -50°; C6-C7-C8-C9 -168°; C3 on C4 equatorial; C7 on C6 axial; O17 on C16 axial; C18 on C16 equatorial; N20 on C21 equatorial | 0.073
- 3: H23-O1-C2-C3 173°; O1-C2-C3-C4 56°; C2-C3-C4-C5 42°; C5-C6-C7-C8 -139°; C6-C7-C8-C9 68°; C3 on C4 equatorial; C7 on C6 axial; O17 on C16 axial; C18 on C16 equatorial; N20 on C21 equatorial | 0.122
- 4: H23-O1-C2-C3 63°; O1-C2-C3-C4 -61°; C2-C3-C4-C5 -62°; C5-C6-C7-C8 -142°; C6-C7-C8-C9 70°; C3 on C4 equatorial; C7 on C6 axial; O17 on C16 axial; C18 on C16 equatorial; N20 on C21 equatorial | 0.129
- 5: H23-O1-C2-C3 62°; O1-C2-C3-C4 178°; C2-C3-C4-C5 64°; C5-C6-C7-C8 -56°; C6-C7-C8-C9 -166°; C3 on C4 equatorial; C7 on C6 axial; O17 on C16 axial; C18 on C16 equatorial; N20 on C21 equatorial | 0.148

### OCC[C@@H]1C[C@@H]2NCC[C@@]2(O)[C@H](C[C@H]2C[C@@H](C(F)(F)F)C2)C1

- 1: H23-O1-C2-C3 -177°; O1-C2-C3-C4 -56°; C2-C3-C4-C5 -58°; C9-C10-O11-H37 -71°; C10-C12-C13-C14 -58°; C3 on C4 equatorial; N7 on C6 equatorial; C9 on C10 equatorial; O11 on C10 axial; C13 on C12 equatorial; hydrogen bond O11-H···N7 2.15 Å | 0.000
- 2: H23-O1-C2-C3 -61°; O1-C2-C3-C4 -172°; C2-C3-C4-C5 -64°; C9-C10-O11-H37 -69°; C10-C12-C13-C14 171°; C3 on C4 equatorial; N7 on C6 equatorial; C9 on C10 equatorial; O11 on C10 axial; C13 on C12 equatorial; hydrogen bond O11-H···N7 2.19 Å | 0.017
- 3: H23-O1-C2-C3 -177°; O1-C2-C3-C4 -173°; C2-C3-C4-C5 -62°; C9-C10-O11-H37 -69°; C10-C12-C13-C14 170°; C3 on C4 equatorial; N7 on C6 equatorial; C9 on C10 equatorial; O11 on C10 axial; C13 on C12 equatorial; hydrogen bond O11-H···N7 2.20 Å | 0.020
- 4: H23-O1-C2-C3 -65°; O1-C2-C3-C4 61°; C2-C3-C4-C5 -177°; C9-C10-O11-H37 -70°; C10-C12-C13-C14 -65°; C3 on C4 equatorial; N7 on C6 equatorial; C9 on C10 equatorial; O11 on C10 axial; C13 on C12 equatorial; hydrogen bond O11-H···N7 2.16 Å | 0.046
- 5: H23-O1-C2-C3 175°; O1-C2-C3-C4 173°; C2-C3-C4-C5 -174°; C9-C10-O11-H37 -70°; C10-C12-C13-C14 -66°; C3 on C4 equatorial; N7 on C6 equatorial; C9 on C10 equatorial; O11 on C10 axial; C13 on C12 equatorial; hydrogen bond O11-H···N7 2.16 Å | 0.055